Computed enthalpies of isomers (isolated molecules, 298.15 K):

**C8H12N2 (±0.8 kJ/mol)**

| isomer | ΔH relative to the lowest isomer listed (kJ/mol) |
| --- | --- |
| N#C[C@H]1CCCC[C@@H]2N[C@H]12 | 0.0 |
| N#C[C@H]1CCCC[C@H]2N[C@@H]12 | 1.9 |
| N#C[C@H]1CCCC[C@@H]2N[C@@H]12 | 60.0 |
| N#C[C@H]1CCCC[C@H]2N[C@H]12 | 61.0 |

**C7H4BrN3O (±0.9 kJ/mol)**

| isomer | ΔH relative to the lowest isomer listed (kJ/mol) |
| --- | --- |
| C#Cc1ncc(Br)c(/C=N\O)n1 | 0.0 |
| C#Cc1ncc(Br)c(/C=N/O)n1 | 1.4 |

**C14H11NO4S (±4 kJ/mol)**

| isomer | ΔH relative to the lowest isomer listed (kJ/mol) |
| --- | --- |
| NS(=O)(=O)c1cc(Oc2cccc3ccccc23)co1 | 0.0 |
| C[C@H]1OCSc2ccc(C(=O)c3nocc3C=O)cc21 | 82.4 |

**C11H20 (±0.9 kJ/mol)**

| isomer | ΔH relative to the lowest isomer listed (kJ/mol) |
| --- | --- |
| C[C@H]1CCCC[C@H]2CCC[C@@H]21 | 0.0 |
| C[C@H]1CCCC[C@@H]2CCC[C@@H]21 | 0.7 |
| C[C@H]1CCCC[C@@H]2CCC[C@H]21 | 5.5 |
| C[C@H]1CCCC[C@H]2CCC[C@H]21 | 9.8 |